Computed positions (Å), relaxed molecules. Atoms in the order of the SMILES, hydrogens last

N=C(CO)c1ccco1

atom	x (Å)	y (Å)	z (Å)
N1	-1.522	0.705	1.459
C2	-0.948	0.004	0.560
C3	-1.695	-1.195	0.030
O4	-2.946	-1.329	0.638
C5	0.370	0.264	0.002
C6	1.102	-0.360	-0.962
C7	2.325	0.369	-1.075
C8	2.241	1.378	-0.172
O9	1.059	1.332	0.494
H10	-0.942	1.487	1.752
H11	-1.809	-1.087	-1.053
H12	-1.089	-2.089	0.207
H13	-3.006	-0.594	1.267
H14	0.805	-1.229	-1.520
H15	3.150	0.171	-1.734
H16	2.905	2.175	0.107

OCCC[SiH2]S

atom	x (Å)	y (Å)	z (Å)
O1	1.651	-0.561	-0.343
C2	1.214	0.700	-0.844
C3	0.184	1.348	0.059
C4	-1.134	0.577	0.153
Si5	-1.100	-1.177	0.823
S6	-0.832	-2.715	-0.623
H7	2.125	-0.412	0.477
H8	0.785	0.488	-1.822
H9	2.068	1.365	-0.988
H10	-0.008	2.357	-0.315
H11	0.620	1.468	1.055
H12	-1.620	0.548	-0.827
H13	-1.816	1.125	0.810
H14	-2.444	-1.476	1.361
H15	-0.120	-1.281	1.925
H16	0.426	-2.350	-0.902

CC(=O)[C@@H](O)C(=O)CO

atom	x (Å)	y (Å)	z (Å)
C1	-0.602	1.263	1.924
C2	-0.785	0.605	0.594
O3	-1.802	0.021	0.283
C4	0.389	0.682	-0.392
O5	1.406	1.517	0.064
C6	0.937	-0.730	-0.620
O7	2.060	-0.977	-0.244
C8	0.059	-1.769	-1.287
O9	-0.986	-1.233	-2.050
H10	-0.384	2.320	1.787
H11	-1.498	1.123	2.519
H12	0.266	0.835	2.425
H13	-0.019	1.037	-1.342
H14	2.174	0.943	0.204
H15	0.700	-2.354	-1.943
H16	-0.301	-2.437	-0.497
H17	-1.616	-0.847	-1.427

C[C@@H](C=[N+]=[N-])CCCl

atom	x (Å)	y (Å)	z (Å)
C1	-0.749	-1.523	-0.881
C2	-0.289	-0.545	0.195
C3	1.163	-0.742	0.551
N4	2.033	-0.909	-0.396
N5	2.758	-1.068	-1.262
C6	-0.594	0.893	-0.238
C7	-0.171	1.951	0.756
Cl8	-1.016	1.756	2.325
H9	-0.607	-2.553	-0.559
H10	-0.189	-1.377	-1.806
H11	-1.804	-1.374	-1.106
H12	-0.846	-0.745	1.111
H13	1.562	-0.694	1.549
H14	-1.662	0.990	-0.440
H15	-0.066	1.100	-1.176
H16	-0.413	2.948	0.404
H17	0.892	1.891	0.973

C[C@@H](F)c1ccncc1

atom	x (Å)	y (Å)	z (Å)
C1	-0.556	1.248	1.906
C2	-0.040	-0.126	1.543
F3	-0.933	-1.071	2.037
C4	0.113	-0.311	0.059
C5	1.171	0.293	-0.615
C6	1.273	0.131	-1.989
N7	0.408	-0.580	-2.720
C8	-0.599	-1.155	-2.061
C9	-0.792	-1.053	-0.687
H10	-1.517	1.422	1.426
H11	-0.675	1.327	2.985
H12	0.144	2.011	1.570
H13	0.916	-0.318	2.033
H14	1.912	0.875	-0.083
H15	2.089	0.590	-2.532
H16	-1.289	-1.733	-2.661
H17	-1.624	-1.549	-0.211

CC[C@@H]1O[C@@H]1[SiH3]

atom	x (Å)	y (Å)	z (Å)
C1	-1.751	-1.608	0.303
C2	-0.449	-1.017	-0.225
C3	0.259	-0.239	0.843
O4	-0.280	1.037	1.174
C5	1.060	0.974	0.609
Si6	1.309	1.816	-1.042
H7	-1.561	-2.280	1.140
H8	-2.413	-0.816	0.650
H9	-2.268	-2.172	-0.471
H10	0.213	-1.814	-0.571
H11	-0.651	-0.366	-1.075
H12	0.527	-0.820	1.723
H13	1.829	1.163	1.356
H14	0.145	1.621	-1.921
H15	1.511	3.258	-0.810
H16	2.520	1.265	-1.685

C=CO[C@@H](/C=C/CCO)c1ccc(F)cc1

atom	x (Å)	y (Å)	z (Å)
C1	3.696	-0.827	-0.038
C2	2.918	-1.167	0.990
O3	1.562	-1.222	1.036
C4	0.861	-0.965	-0.181
C5	-0.513	-1.538	0.028
C6	-1.662	-0.888	-0.156
C7	-3.007	-1.484	0.110
C8	-3.602	-0.908	1.391
O9	-2.839	-1.256	2.531
C10	0.861	0.500	-0.540
C11	0.818	0.888	-1.875
C12	0.760	2.232	-2.227
C13	0.752	3.174	-1.215
F14	0.702	4.475	-1.544
C15	0.801	2.824	0.122
C16	0.852	1.475	0.454
H17	3.319	-0.506	-0.996
H18	4.764	-0.858	0.105
H19	3.331	-1.453	1.947
H20	1.357	-1.527	-0.981
H21	-0.524	-2.576	0.343
H22	-1.640	0.153	-0.464
H23	-2.931	-2.567	0.214
H24	-3.686	-1.268	-0.719
H25	-4.597	-1.314	1.560
H26	-3.691	0.180	1.302
H27	-1.921	-1.041	2.344
H28	0.829	0.134	-2.653
H29	0.727	2.551	-3.258
H30	0.801	3.595	0.878
H31	0.894	1.177	1.491

O=Cc1cc(-c2ccco2)[nH]n1

atom	x (Å)	y (Å)	z (Å)
O1	4.295	-0.750	1.061
C2	3.646	0.235	1.334
C3	2.242	0.408	0.950
C4	1.406	-0.472	0.234
C5	0.200	0.192	0.159
C6	-1.065	-0.159	-0.436
C7	-1.513	-1.250	-1.112
C8	-2.879	-0.981	-1.440
C9	-3.154	0.247	-0.940
O10	-2.058	0.769	-0.322
N11	0.379	1.376	0.803
N12	1.609	1.531	1.294
H13	4.075	1.079	1.897
H14	1.660	-1.438	-0.159
H15	-0.943	-2.132	-1.344
H16	-3.560	-1.618	-1.974
H17	-4.032	0.866	-0.937
H18	-0.309	2.096	0.933